# Proton affinities, calculated (gas phase, 298.15 K, machine-learned potential, ±3 kJ/mol)

## FC(F)C12CCSCC(CCCc3ccccc3)C1CC2

ion formed: atom; proton affinity (kJ/mol)
FC(F)C12CC[SH+]CC(CCCc3ccccc3)C1CC2: S; 870.3

## FC(F)C1CC(S)CN1

FC(F)C1CC(S)C[NH2+]1: N; 922.7
FC(F)C1CC([SH2+])CN1: S; 822.0